# Proton affinities of COc1cscc1CO, computed (isolated molecules, 298.15 K, ±0.02 eV)

ion formed,atom,proton affinity (eV)
C[OH+]c1cscc1CO,O,8.690
COc1cscc1C[OH2+],O,8.678